Bond strengths (computed, gas phase, 298.15 K, ±0.5 kcal/mol)

O=[N+]([O-])c1cnc[nH]1

bond	radicals formed	bond dissociation enthalpy (kcal/mol)
C-H	O=[N+]([O-])c1[c]nc[nH]1 + [H]	119.1
C-H	O=[N+]([O-])c1cn[c][nH]1 + [H]	117.7
N-H	O=[N+]([O-])C1=CN=C[N]1 + [H]	100.8
C-N	O=[N+][O-] + [c]1cnc[nH]1	78.6

OB(O)c1cnc[nH]1

bond	radicals formed	bond dissociation enthalpy (kcal/mol)
B-O	[OH] + O[B]c1cnc[nH]1	148.9
C-B	O[B]O + [c]1cnc[nH]1	130.6
O-H	[O]B(O)c1cnc[nH]1 + [H]	117.2
C-H	OB(O)c1[c]nc[nH]1 + [H]	115.9
C-H	OB(O)c1cn[c][nH]1 + [H]	117.1
N-H	OB(O)C1=CN=C[N]1 + [H]	98.0

OCCc1cnc[nH]1

bond	radicals formed	bond dissociation enthalpy (kcal/mol)
C-O	[OH] + [CH2]Cc1cnc[nH]1	96.7
C-C	[CH2]O + [CH2]c1cnc[nH]1	75.5
C-C	[CH2]CO + [c]1cnc[nH]1	113.8
O-H	[O]CCc1cnc[nH]1 + [H]	105.7
C-H	O[CH]Cc1cnc[nH]1 + [H]	95.9
C-H	OC[CH]c1cnc[nH]1 + [H]	86.9
C-H	OCCc1[c]nc[nH]1 + [H]	117.2
C-H	OCCc1cn[c][nH]1 + [H]	116.4
N-H	OCCC1=CN=C[N]1 + [H]	95.1

Oc1cnc[nH]1

bond	radicals formed	bond dissociation enthalpy (kcal/mol)
C-O	[OH] + [c]1cnc[nH]1	114.9
O-H	[O]c1cnc[nH]1 + [H]	70.2
C-H	Oc1[c]nc[nH]1 + [H]	118.1
C-H	Oc1cn[c][nH]1 + [H]	116.4
N-H	OC1=CN=C[N]1 + [H]	81.8

Sc1cnc[nH]1

bond	radicals formed	bond dissociation enthalpy (kcal/mol)
C-S	[SH] + [c]1cnc[nH]1	95.5
S-H	[S]c1cnc[nH]1 + [H]	72.9
C-H	Sc1[c]nc[nH]1 + [H]	118.0
C-H	Sc1cn[c][nH]1 + [H]	116.2
N-H	SC1=CN=C[N]1 + [H]	88.9

c1ncc(C2CO2)[nH]1

bond	radicals formed	bond dissociation enthalpy (kcal/mol)
C-C	[c]1cnc[nH]1 + [CH]1CO1	117.7
C-H	[c]1ncc(C2CO2)[nH]1 + [H]	116.9
C-H	[c]1nc[nH]c1C1CO1 + [H]	117.6
C-H	c1ncc([C]2CO2)[nH]1 + [H]	98.2
C-H	[CH]1OC1c1cnc[nH]1 + [H]	103.1
N-H	C1=NC=C(C2CO2)[N]1 + [H]	93.9

C#Cc1ccc(O)[nH]1

bond	radicals formed	bond dissociation enthalpy (kcal/mol)
C-C	[C]#C + Oc1cc[c][nH]1	148.8
C-O	C#Cc1cc[c][nH]1 + [OH]	115.9
C-H	[C]#Cc1ccc(O)[nH]1 + [H]	117.9
C-H	C#Cc1[c]cc(O)[nH]1 + [H]	119.9
C-H	C#Cc1c[c]c(O)[nH]1 + [H]	120.4
O-H	C#Cc1ccc([O])[nH]1 + [H]	66.9
N-H	C#CC1=CC=C(O)[N]1 + [H]	79.0

C=Cc1ccc(N)[nH]1

bond	radicals formed	bond dissociation enthalpy (kcal/mol)
C-C	[CH]=C + Nc1cc[c][nH]1	125.3
C-N	C=Cc1cc[c][nH]1 + [NH2]	108.8
C-H	[CH]=Cc1ccc(N)[nH]1 + [H]	110.9
C-H	C=[C]c1ccc(N)[nH]1 + [H]	103.3
C-H	C=Cc1[c]cc(N)[nH]1 + [H]	119.1
C-H	C=Cc1c[c]c(N)[nH]1 + [H]	119.7
N-H	C=Cc1ccc([NH])[nH]1 + [H]	75.4
N-H	C=CC1=CC=C(N)[N]1 + [H]	75.2